Computed tautomers (gas phase, 298.15 K, ±0.5 kcal/mol)

tautomer A	tautomer B	ΔH (A to B) (kcal/mol)	ΔG (A to B) (kcal/mol)
C=CCC=CC(O)=CC(=O)OC	C=CCC=CC(=O)CC(=O)OC	3.5	3.1
CC=CC=CC(=O)CC(=O)OC	C=CCC=CC(=O)CC(=O)OC	6.7	7.3
C=CC=CC=C(O)C=C(O)OC	C=CCC=CC(=O)CC(=O)OC	-20.4	-20.0